**Calculated conformers (isolated molecules, atoms numbered as in the SMILES, hydrogens last, ±0.1 kcal/mol)**

COc1cc([C@H](C)c2onc3c2OCC3)nc(F)n1

conformer: shape | energy above the lowest (kcal/mol)
1: C1-O2-C3-C4 180°; C4-C5-C6-C7 114°; C5-C6-C8-O9 -71° | 0.00
2: C1-O2-C3-C4 -180°; C4-C5-C6-C7 110°; C5-C6-C8-O9 -72° | 0.00
3: C1-O2-C3-C4 -180°; C4-C5-C6-C7 -122°; C5-C6-C8-O9 -72° | 0.58
4: C1-O2-C3-C4 -180°; C4-C5-C6-C7 -131°; C5-C6-C8-O9 179° | 0.95

CCOC1NCCCCN1

1: C1-C2-O3-C4 176°; C2-O3-C4-N5 -68° | 0.00
2: C1-C2-O3-C4 174°; C2-O3-C4-N5 56° | 0.80
3: C1-C2-O3-C4 -178°; C2-O3-C4-N5 66° | 1.15
4: C1-C2-O3-C4 90°; C2-O3-C4-N5 78° | 1.27
5: C1-C2-O3-C4 74°; C2-O3-C4-N5 -96° | 1.73

C[C@H](CCc1ccccc1)OC(=O)CC(N)=O

1: C1-C2-C3-C4 -178°; C2-C3-C4-C5 -57°; C3-C4-C5-C6 -72°; C1-C2-O11-C12 -83°; C2-O11-C12-O13 2°; hydrogen bond N16-H···O13 1.98 Å | 0.00
2: C1-C2-C3-C4 176°; C2-C3-C4-C5 180°; C3-C4-C5-C6 -89°; C1-C2-O11-C12 -83°; C2-O11-C12-O13 0°; hydrogen bond N16-H···O13 2.00 Å | 0.76
3: C1-C2-C3-C4 68°; C2-C3-C4-C5 177°; C3-C4-C5-C6 -84°; C1-C2-O11-C12 -156°; C2-O11-C12-O13 2°; hydrogen bond N16-H···O13 1.99 Å | 1.35
4: C1-C2-C3-C4 94°; C2-C3-C4-C5 -61°; C3-C4-C5-C6 -73°; C1-C2-O11-C12 -159°; C2-O11-C12-O13 1°; hydrogen bond N16-H···O13 2.01 Å | 1.82
5: C1-C2-C3-C4 81°; C2-C3-C4-C5 -68°; C3-C4-C5-C6 -65°; C1-C2-O11-C12 -83°; C2-O11-C12-O13 -3°; hydrogen bond N16-H···O13 1.99 Å | 2.31

C=C[C@H](F)S/C=C/C(C)(C)C

1: C1-C2-C3-F4 6°; C2-C3-S5-C6 55°; C3-S5-C6-C7 141°; C6-C7-C8-C9 3° | 0.00
2: C1-C2-C3-F4 10°; C2-C3-S5-C6 -167°; C3-S5-C6-C7 141°; C6-C7-C8-C9 4° | 0.24
3: C1-C2-C3-F4 8°; C2-C3-S5-C6 -165°; C3-S5-C6-C7 -137°; C6-C7-C8-C9 -3° | 0.35
4: C1-C2-C3-F4 -122°; C2-C3-S5-C6 -176°; C3-S5-C6-C7 135°; C6-C7-C8-C9 1° | 0.74
5: C1-C2-C3-F4 -124°; C2-C3-S5-C6 -175°; C3-S5-C6-C7 -133°; C6-C7-C8-C9 -122° | 1.09

COC[C@H]1C=C(Br)C1

1: C1-O2-C3-C4 -180°; O2-C3-C4-C5 -171° | 0.00
2: C1-O2-C3-C4 180°; O2-C3-C4-C5 -51° | 0.85
3: C1-O2-C3-C4 -79°; O2-C3-C4-C5 -167° | 1.26
4: C1-O2-C3-C4 94°; O2-C3-C4-C5 -54° | 1.81
5: C1-O2-C3-C4 -71°; O2-C3-C4-C5 84° | 1.83